**Calculated electron affinities of radicals (gas phase, 298.15 K, ±0.5 kcal/mol)**

| radical | anion | electron affinity (kcal/mol) |
| --- | --- | --- |
| [CH2]C(=O)Oc1cc(C(C)C)on1 | [CH2-]C(=O)Oc1cc(C(C)C)on1 | 54.9 |
| [CH2]C(=O)Oc1ccon1 | [CH2-]C(=O)Oc1ccon1 | 56.1 |
| [CH2]C(=O)c1cc(-c2ccc([N+](=O)[O-])cc2)on1 | [CH2-]C(=O)c1cc(-c2ccc([N+](=O)[O-])cc2)on1 | 58.4 |
| [CH2]C(=O)Oc1ccno1 | [CH2-]C(=O)Oc1ccno1 | 60.4 |
| [CH2]C(=O)Oc1cc(P(C)C)no1 | [CH2-]C(=O)Oc1cc(P(C)C)no1 | 61.1 |
| [CH2]C(=O)Oc1cc(C(=O)O)on1 | [CH2-]C(=O)Oc1cc(C(=O)O)on1 | 62.9 |
| [CH2]C(=O)Oc1cc(F)no1 | [CH2-]C(=O)Oc1cc(F)no1 | 65.5 |
| [CH2]C(=O)Oc1cc(C=O)no1 | [CH2-]C(=O)Oc1cc(C=O)no1 | 66.1 |
| CC(=O)Oc1cc(C([O])=O)on1 | CC(=O)Oc1cc(C(=O)[O-])on1 | 98.0 |